Electron affinities of radicals, calculated (isolated molecules, 298.15 K, ±0.6 kcal/mol)

| radical | anion | electron affinity (kcal/mol) |
| --- | --- | --- |
| Cc1ccc([CH]C(=O)CC(F)F)cc1 | Cc1ccc([CH-]C(=O)CC(F)F)cc1 | 54.9 |
| Cc1ccc(CC(=O)[CH]C(F)F)cc1 | Cc1ccc(CC(=O)[CH-]C(F)F)cc1 | 62.8 |
| NC(=O)c1ncccc1[S] | NC(=O)c1ncccc1[S-] | 65.0 |
| [C]#CCC1C=CCCC1Cc1ccccc1 | [C-]#CCC1C=CCCC1Cc1ccccc1 | 72.9 |
| [O]C(=O)c1cccnc1-c1ccccc1 | O=C([O-])c1cccnc1-c1ccccc1 | 88.3 |